## Calculated reaction energies (isolated molecules, 298.15 K, machine-learned potential, ±0.7 kcal/mol)

reaction	type	heat of reaction (kcal/mol)
NC(=O)c1cccc(CCC(F)(F)F)c1 + chlorine, ClCl → NC(=O)c1cccc(CCC(F)(F)F)c1Cl + hydrogen chloride, Cl	chlorination of the aromatic ring	-26.5
NC(=O)c1cccc(CCC(F)(F)F)c1 + nitric acid, O[N+](=O)[O-] → NC(=O)c1cccc(CCC(F)(F)F)c1[N+](=O)[O-] + water, O	nitration of the aromatic ring with nitric acid	-24.2
CC(=O)OCC(C)(C)C(=O)O + methane, C → CC(C)C(=O)O + ethyl acetate, CCOC(C)=O	exchange of groups with methane	3.7
CC(=O)OCC(C)(C)C(=O)O + chlorine, ClCl → CC(=O)OCC(C)(CCl)C(=O)O + hydrogen chloride, Cl	chlorination of a saturated carbon	-27.8
CC(C)CNS(=O)(=O)c1ccccc1 + chlorine, ClCl → CC(C)CNS(=O)(=O)c1cccc(Cl)c1 + hydrogen chloride, Cl	chlorination of the aromatic ring	-28.5
CC(C)CNS(=O)(=O)c1ccccc1 + chlorine, ClCl → CC(C)(Cl)CNS(=O)(=O)c1ccccc1 + hydrogen chloride, Cl	chlorination of a saturated carbon	-34.4
COC(=O)COC(=O)CC(C)C + water, O → CC(C)CC(=O)O + COC(=O)CO	hydrolysis of the C(=O)-O bond	1.6
COC(=O)COC(=O)CC(C)C + methane, C → CCC(C)C + COC(=O)COC=O	exchange of groups with methane	11.3
CN(C=O)CC#N + methane, C → hydrogen cyanide, C#N + CCN(C)C=O	exchange of groups with methane	5.5
CN(C=O)CC#N + chlorine, ClCl → CN(C=O)C(Cl)C#N + hydrogen chloride, Cl	chlorination of a saturated carbon	-25.4
Cc1sccc1C=NO + nitric acid, O[N+](=O)[O-] → Cc1scc([N+](=O)[O-])c1C=NO + water, O	nitration of the aromatic ring with nitric acid	-26.1
C#CC(C)OO + dimethyl sulfide, CSC → C#CC(C)O + dimethyl sulfoxide, CS(C)=O	oxidation of dimethyl sulfide by the hydroperoxide	-44.8
C#CC(C)OO + methane, C → propyne, C#CC + CCOO	exchange of groups with methane	2.9
C=CCCC=CC(F)F + methane, C → ethylene, C=C + CCCC=CC(F)F	exchange of groups with methane	4.8
C=CCCC=CC(F)F + hydrogen, [H][H] → CCCCC=CC(F)F	hydrogenation of the C=C bond	-29.5
COC(=O)c1ncns1 + chlorine, ClCl → O=C(OCCl)c1ncns1 + hydrogen chloride, Cl	chlorination of a saturated carbon	-26.6
COC(=O)c1ncns1 + nitric acid, O[N+](=O)[O-] → COC(=O)c1nc([N+](=O)[O-])ns1 + water, O	nitration of the aromatic ring with nitric acid	-20.1
CC(=O)C(C)(O)C#N + hydrogen, [H][H] → CC(O)C(C)(O)C#N	hydrogenation of the C=O bond	-17.5
CC(=O)C(C)(O)C#N + methylamine, CN → CN=C(C)C(C)(O)C#N + water, O	imine formation with methylamine	-3.6
C#CCCOc1ncc([Si](C)(C)C)cn1 + nitric acid, O[N+](=O)[O-] → C#CCCOc1ncc([Si](C)(C)C)c([N+](=O)[O-])n1 + water, O	nitration of the aromatic ring with nitric acid	-27.8
C#CCCOc1ncc([Si](C)(C)C)cn1 + methane, C → acetylene, C#C + CCCOc1ncc([Si](C)(C)C)cn1	exchange of groups with methane	6.5
O=C(c1cccnn1)c1nnc[nH]1 + methanol, CO → COC(O)(c1cccnn1)c1nnc[nH]1	addition of methanol to the carbonyl group	-12.1
O=C(c1cccnn1)c1nnc[nH]1 + nitric acid, O[N+](=O)[O-] → O=C(c1cccnn1)c1nnc([N+](=O)[O-])[nH]1 + water, O	nitration of the aromatic ring with nitric acid	-21.0